Computed enthalpies of isomers (isolated molecules, 298.15 K)

**C6H8O3S (±0.009 eV)**

isomer: ΔH relative to the lowest isomer listed (eV)
- CS/C=C\C(=O)OCC=O: 0.000
- CS/C=C/C(=O)OCC=O: 0.004

**C10H10N2Si (±0.02 eV)**

- N#CC[SiH2]Cc1ccc(C#N)cc1: 0.000
- N#CCC[SiH2]c1ccc(C#N)cc1: 0.283
- [SiH3]c1cccnc1-c1ccncc1: 0.454
- N#Cc1ccc(/C=C/C=N/[SiH3])cc1: 0.691

**C8H13N5O4S2 (±0.013 eV)**

- NS(=O)(=O)[C@@H]1CCN[C@H]1S(=O)(=O)Nc1cnccn1: 0.000
- NS(=O)(=O)[C@@H]1CCN[C@@H]1S(=O)(=O)Nc1cnccn1: 0.017

**C13H24N2O3 (±0.012 eV)**

- CN[C@@H]1CC[C@@H](OC)[C@H](OC(=O)[C@@H]2CN2)C[C@H]1C: 0.000
- CN[C@@H]1CC[C@@H](OC)[C@@H](OC(=O)[C@@H]2CN2)C[C@H]1C: 0.037
- CN[C@@H]1CC[C@H](OC)[C@@H](OC(=O)[C@@H]2CN2)C[C@@H]1C: 0.038
- CN[C@@H]1CC[C@@H](OC)[C@@H](OC(=O)[C@H]2CN2)C[C@H]1C: 0.082

**C11H11NO2 (±0.03 eV)**

- CC(=O)Nc1cc2ccc(C)cc2o1: 0.000
- CC(=O)c1ccc2c(CO)c[nH]c2c1: 0.273
- CC(=O)C[C@@H](C#N)Oc1ccccc1: 1.158
- C#CCN(C(=O)O)c1ccc(C)cc1: 1.522
- C#Cc1cccc(C(=O)NCCO)c1: 1.741
- N#Cc1ccc([C@@H]2O[C@H]2CCO)cc1: 1.804

**C7H16BNO5S (±0.011 eV)**

- CS(=O)(=O)[C@@H]1OCC[C@H](CN)[C@H]1B(O)O: 0.000
- CS(=O)(=O)[C@@H]1OCC[C@H](CN)[C@@H]1B(O)O: 0.009
- CS(=O)(=O)[C@@H]1OCC[C@@H](CN)[C@@H]1B(O)O: 0.149
- CS(=O)(=O)[C@@H]1OCC[C@@H](CN)[C@H]1B(O)O: 0.247